Conformers, calculated (isolated molecules, atoms numbered as in the SMILES, hydrogens last, ±0.004 eV)

C[C@H](O)/C=C/S:

conformer: shape | ΔE (eV)
1: C1-C2-O3-H11 -174°; C1-C2-C4-C5 -124°; C4-C5-S6-H14 0° | 0.000
2: C1-C2-O3-H11 -173°; C1-C2-C4-C5 -123°; C4-C5-S6-H14 178° | 0.015
3: C1-C2-O3-H11 173°; C1-C2-C4-C5 109°; C4-C5-S6-H14 1° | 0.033
4: C1-C2-O3-H11 55°; C1-C2-C4-C5 121°; C4-C5-S6-H14 0° | 0.052
5: C1-C2-O3-H11 -54°; C1-C2-C4-C5 131°; C4-C5-S6-H14 -176° | 0.053

C[C@H](O)/C=C\S:

1: C1-C2-O3-H11 -178°; C1-C2-C4-C5 -114°; C4-C5-S6-H14 -163° | 0.000
2: C1-C2-O3-H11 -78°; C1-C2-C4-C5 -175°; C4-C5-S6-H14 -17° | 0.008
3: C1-C2-O3-H11 -175°; C1-C2-C4-C5 -107°; C4-C5-S6-H14 6° | 0.040
4: C1-C2-O3-H11 55°; C1-C2-C4-C5 -89°; C4-C5-S6-H14 -160° | 0.040
5: C1-C2-O3-H11 -55°; C1-C2-C4-C5 -84°; C4-C5-S6-H14 1° | 0.095

NS(=O)(=O)[C@H]1CCC[C@]2(OCC3CCCC3)[C@H](O)CCS[C@H]2CC1:

1: H25-N1-S2-O3 -129°; N1-S2-C5-C6 171°; C8-C9-O10-C11 -55°; C9-O10-C11-C12 179°; O10-C11-C12-C13 -58°; C8 on C9 equatorial; O10 on C9 axial; O18 on C17 axial; C23 on C22 equatorial | 0.000
2: H25-N1-S2-O3 -128°; N1-S2-C5-C6 -65°; C8-C9-O10-C11 -52°; C9-O10-C11-C12 -180°; O10-C11-C12-C13 -58°; C8 on C9 equatorial; O10 on C9 axial; O18 on C17 axial; C23 on C22 equatorial | 0.036
3: H25-N1-S2-O3 -3°; N1-S2-C5-C6 62°; C8-C9-O10-C11 -50°; C9-O10-C11-C12 -176°; O10-C11-C12-C13 -178°; C8 on C9 equatorial; O10 on C9 axial; O18 on C17 axial; C23 on C22 equatorial | 0.047
4: H25-N1-S2-O3 -3°; N1-S2-C5-C6 62°; C8-C9-O10-C11 -54°; C9-O10-C11-C12 -180°; O10-C11-C12-C13 61°; C8 on C9 equatorial; O10 on C9 axial; O18 on C17 axial; C23 on C22 equatorial | 0.068
5: H25-N1-S2-O3 127°; N1-S2-C5-C6 61°; C8-C9-O10-C11 -51°; C9-O10-C11-C12 -179°; O10-C11-C12-C13 63° | 0.074

NS(=O)(=O)[C@H]1CCC[C@]2(OCC3CCCC3)[C@@H](CC1)SCC[C@H]2O:

1: H25-N1-S2-O3 8°; N1-S2-C5-C6 163°; C8-C9-O10-C11 -76°; C9-O10-C11-C12 174°; O10-C11-C12-C13 -64°; C8 on C9 equatorial; O10 on C9 axial; C18 on C17 equatorial; O24 on C23 equatorial | 0.000
2: H25-N1-S2-O3 -132°; N1-S2-C5-C6 175°; C8-C9-O10-C11 59°; C9-O10-C11-C12 176°; O10-C11-C12-C13 -64° | 0.058
3: H25-N1-S2-O3 1°; N1-S2-C5-C6 63°; C8-C9-O10-C11 58°; C9-O10-C11-C12 174°; O10-C11-C12-C13 55° | 0.064
4: H25-N1-S2-O3 -5°; N1-S2-C5-C6 178°; C8-C9-O10-C11 58°; C9-O10-C11-C12 171°; O10-C11-C12-C13 178° | 0.066
5: H25-N1-S2-O3 132°; N1-S2-C5-C6 164°; C8-C9-O10-C11 55°; C9-O10-C11-C12 -164°; O10-C11-C12-C13 64°; C8 on C9 equatorial; O10 on C9 axial; C18 on C17 equatorial; O24 on C23 equatorial | 0.094

NS(=O)(=O)[C@H]1CCC[C@]2(OCC3CCCC3)[C@@H](O)CCS[C@H]2CC1:

1: H25-N1-S2-O3 -129°; N1-S2-C5-C6 -62°; C8-C9-O10-C11 73°; C9-O10-C11-C12 -177°; O10-C11-C12-C13 55°; C8 on C9 equatorial; O10 on C9 axial; O18 on C17 equatorial; C23 on C22 equatorial | 0.000
2: H25-N1-S2-O3 7°; N1-S2-C5-C6 174°; C8-C9-O10-C11 -48°; C9-O10-C11-C12 -176°; O10-C11-C12-C13 -179°; C8 on C9 equatorial; O10 on C9 axial; O18 on C17 equatorial; C23 on C22 equatorial | 0.132
3: H25-N1-S2-O3 -123°; N1-S2-C5-C6 -68°; C8-C9-O10-C11 -62°; C9-O10-C11-C12 -180°; O10-C11-C12-C13 -68° | 0.133
4: H25-N1-S2-O3 -131°; N1-S2-C5-C6 63°; C8-C9-O10-C11 180°; C9-O10-C11-C12 -166°; O10-C11-C12-C13 -176°; C8 on C9 equatorial; O10 on C9 axial; O18 on C17 equatorial; C23 on C22 equatorial; hydrogen bond O18-H···O10 2.11 Å | 0.211
5: H25-N1-S2-O3 4°; N1-S2-C5-C6 62°; C8-C9-O10-C11 -61°; C9-O10-C11-C12 175°; O10-C11-C12-C13 58° | 0.240

NS(=O)(=O)[C@H]1CCC[C@]2(OCC3CCCC3)[C@@H](O)CCS[C@@H]2CC1:

1: H25-N1-S2-O3 -128°; N1-S2-C5-C6 -62°; C8-C9-O10-C11 -63°; C9-O10-C11-C12 174°; O10-C11-C12-C13 58° | 0.000
2: H25-N1-S2-O3 -130°; N1-S2-C5-C6 60°; C8-C9-O10-C11 -63°; C9-O10-C11-C12 173°; O10-C11-C12-C13 58° | 0.014
3: H25-N1-S2-O3 8°; N1-S2-C5-C6 58°; C8-C9-O10-C11 -58°; C9-O10-C11-C12 -175°; O10-C11-C12-C13 -179°; C8 on C9 equatorial; O10 on C9 axial; O18 on C17 equatorial; C23 on C22 axial | 0.041
4: H25-N1-S2-O3 -3°; N1-S2-C5-C6 174°; C8-C9-O10-C11 151°; C9-O10-C11-C12 -175°; O10-C11-C12-C13 -179°; C8 on C9 equatorial; O10 on C9 axial; O18 on C17 equatorial; C23 on C22 axial; hydrogen bond O18-H···O10 2.09 Å | 0.062
5: H25-N1-S2-O3 6°; N1-S2-C5-C6 174°; C8-C9-O10-C11 71°; C9-O10-C11-C12 -178°; O10-C11-C12-C13 -62°; hydrogen bond O18-H···O10 2.04 Å | 0.072